## Reaction enthalpies from bond strengths, computed (gas phase, 298.15 K, bond dissociation enthalpies in kJ/mol, ±2 kJ/mol)

C#CCCC(O)C(O)[SiH3] + chloromethane (CCl) → C[SiH3] + C#CCCC(O)C(O)Cl
Broken: Si-C in C#CCCC(O)C(O)[SiH3] 320.8, C-Cl in chloromethane (CCl) 349.7
Formed: Si-C in C[SiH3] 371.7, C-Cl in C#CCCC(O)C(O)Cl 353.6
ΔH = 670.5 - 725.3 = -54.8 kJ/mol

C#CCC(=O)N(C)CC(=O)OC + hydrogen sulfide (S) → C#CCS + COC(=O)CN(C)C=O
Broken: C-C in C#CCC(=O)N(C)CC(=O)OC 311.2, S-H in hydrogen sulfide (S) 380.5
Formed: C-S in C#CCS 257.2, C-H in COC(=O)CN(C)C=O 398.3
ΔH = 691.7 - 655.5 = 36.2 kJ/mol